Geometry, calculated (gas phase, Å, at the energy minimum)

C=C(OC)O/N=C\[C@H]1C[C@@H](OC(=O)c2ccc3ccccc3c2)C1, C19H19NO4

43
C=C(OC)O/N=C\[C@H]1C[C@@H](OC(=O)c2ccc3ccccc3c2)C1
C -0.3953 -1.0547 -2.1878
H 1.8247 -0.0645 -1.1003
C 1.3527 1.5131 2.5070
C 1.1541 1.4276 7.5453
C 1.7477 2.8029 2.9382
O 0.9102 0.0093 0.7455
H -1.1603 0.4848 -0.8258
O -1.4166 -1.4467 -4.6582
C -3.2018 -2.0935 -6.1554
C 1.7932 3.0957 4.2735
H 1.0501 -2.4729 -1.1433
H 0.2255 -1.0723 -3.0778
C 1.4496 2.1192 5.2435
H -3.5250 -2.2178 -7.1732
H -0.4673 -1.1115 -8.6790
H 2.0936 4.0799 4.6077
C 1.4889 2.3942 6.6321
H 0.7158 -0.4366 3.0901
C 0.7164 -0.1533 5.7757
H 2.0081 3.5369 2.1898
C 1.0149 0.5469 3.4241
C 0.7641 0.1399 7.1136
C 1.0564 0.8268 4.8103
C -1.7602 -1.5542 -2.4853
H -2.1890 -0.7813 -8.3678
H -2.4223 -1.7716 -1.6533
H 0.4206 -1.1376 5.4372
O -1.0036 -1.3199 -6.7582
O 1.6233 2.0691 0.2066
C 0.3345 -1.6747 -0.9676
C 0.8572 -0.2760 -0.6500
C -1.3454 -1.4289 -8.1281
C -1.9713 -1.6553 -5.8897
N -2.3084 -1.7570 -3.6207
H 1.7890 3.3805 6.9607
H -0.0976 1.2034 -2.0657
H -1.5924 -2.4595 -8.3845
H -0.3847 -1.9796 -0.2069
C -0.2935 0.3203 -1.4669
H 0.5055 -0.6134 7.8439
H -3.8713 -2.3213 -5.3476
C 1.3208 1.2560 1.0457
H 1.1887 1.6475 8.6030

Rotational constants (GHz): 0.878, 0.062, 0.059

C=C(OC)c1[nH]ccc1/C=N\O, C8H10N2O2

22
C=C(OC)c1[nH]ccc1/C=N\O
H -1.6990 -1.5737 -3.0918
H -0.8679 -0.6128 3.5456
H -2.4282 -2.8957 -2.1527
N -0.7345 -0.9022 1.4381
H 0.7504 1.9493 -0.9894
N 1.6858 2.9932 0.3902
C -0.5134 -0.2285 2.6066
O 1.9667 3.0327 1.7654
H 1.4844 0.0207 -1.7358
H 2.5181 3.8149 1.8289
C -0.2793 -0.7825 -0.9527
O -1.3742 -1.5926 -1.0465
C 0.3909 0.9395 0.9008
C -1.5450 -2.2777 -2.2734
H 0.5060 1.6610 3.0126
C 0.6059 -0.5682 -1.9362
H -1.2324 -1.7662 1.3293
C 0.1854 0.9130 2.3141
C -0.1906 -0.2198 0.3908
H 0.4865 -0.9833 -2.9229
C 0.9631 1.9825 0.0711
H -0.6787 -2.9036 -2.4921

Rotational constants (GHz): 1.774, 0.589, 0.452

C=C(OC)c1c(C(=O)O)nc(F)c(O[C@@H](C)CC)c1F, C13H15F2NO4

35
C=C(OC)c1c(C(=O)O)nc(F)c(O[C@@H](C)CC)c1F
C 2.5116 -1.7442 0.9550
H -3.6900 1.6188 -3.5143
C -1.3988 0.6366 -0.2870
C -0.3358 -0.2278 -0.5360
C 2.7401 -3.1098 1.5581
H 1.9164 -3.3855 2.2114
H 2.5227 0.1299 -1.1577
F 0.0989 -0.4003 -1.7751
H -0.4679 2.6539 -1.7658
H 4.5607 -1.3577 0.5832
H 3.6988 -2.0472 -0.7827
O -3.1829 1.5795 2.7908
H -4.2156 2.6188 -2.1299
C -1.7994 0.7451 1.0418
C -2.0583 1.3595 -1.4029
H -2.5724 0.9254 3.1687
F 0.2763 -1.4439 2.7650
C 3.4246 0.0825 -0.5502
C -0.2401 -0.7528 1.7507
H -5.0713 1.1040 -2.5190
C -1.4617 2.3564 -2.0591
O 1.2825 -1.8046 0.1730
O -3.4771 2.4275 0.7560
C -4.1082 1.6014 -2.5065
C 3.6251 -1.3126 0.0216
H -1.9390 2.8925 -2.8625
C 0.3000 -0.9443 0.4754
N -1.2236 0.0524 2.0351
H 2.8264 -3.8534 0.7669
H 3.6627 -3.1108 2.1372
H 2.3804 -0.9956 1.7381
O -3.2877 0.8469 -1.6313
H 4.2643 0.3671 -1.1812
C -2.9038 1.6691 1.4864
H 3.3419 0.8230 0.2468

Rotational constants (GHz): 0.562, 0.224, 0.178

C=C(OC)c1cc(CS(C)(=O)=O)c(C)c(OC)c1, C13H18O4S

36
C=C(OC)c1cc(CS(C)(=O)=O)c(C)c(OC)c1
C 1.3303 0.8238 0.1453
C -1.9404 -1.7295 1.2139
H -0.1430 4.2015 -2.8262
C -0.7602 -0.8636 0.8849
C 0.9243 -2.5223 1.8753
H 1.6152 -2.3120 2.6901
O 0.8050 2.9223 -1.5015
H 1.6189 4.3597 -2.6413
H -2.6475 -2.9972 -2.2278
C 0.0124 1.2037 -0.1212
H -2.0419 0.6182 0.0132
H -2.1667 2.8032 0.0346
H 2.1301 1.4832 -0.1481
O -1.0813 -3.8772 -0.0379
S -2.2467 -3.0451 0.0394
C 1.5841 -0.3788 0.7893
O 2.8358 -0.8113 1.0948
H -3.2405 -1.5048 -1.4502
C 0.5490 -1.2480 1.1795
H 4.8123 -0.4836 1.0738
H -1.4839 -1.7220 -1.7600
O -3.5148 -3.6204 0.3842
H 3.9612 0.1909 -0.3332
H -1.8425 -2.2624 2.1591
H 1.4294 -3.1953 1.1837
C -0.2580 2.5069 -0.7642
C -2.4191 -2.2136 -1.5089
C 0.6852 4.1903 -2.1164
H 0.5311 4.9702 -1.3692
H 3.8430 0.9960 1.2511
H -1.5803 4.1401 -1.0934
C -1.3983 3.1947 -0.6109
H -2.8613 -1.1494 1.2470
C -1.0189 0.3504 0.2415
C 3.9165 0.0321 0.7452
H 0.0613 -3.0509 2.2641

Rotational constants (GHz): 0.520, 0.244, 0.181

C=C(OC)c1cccc(NS(=O)(=O)[C@@]23CSCC[C@@H]2N3)c1, C14H18N2O3S2

39
C=C(OC)c1cccc(NS(=O)(=O)[C@@]23CSCC[C@@H]2N3)c1
H 0.2506 3.6170 1.8190
C -2.0777 1.6653 -3.1324
H -1.9920 0.1485 -0.8883
H -0.1171 2.5301 -4.8426
C 1.0290 -2.8691 0.3649
C -0.2644 3.4257 -4.2373
H 2.1216 -4.5481 1.0675
C -0.7287 1.7153 1.8334
H 0.0549 3.9074 -0.6306
H -2.8014 1.0205 -2.6633
O -1.7573 -2.1058 -0.1396
S -1.4074 -1.9367 1.2344
C -0.3459 3.0273 -0.1528
C -0.9866 2.0581 -0.9270
H 3.4338 -1.8017 1.3595
H -1.9457 -0.3683 2.6992
H 4.0580 -3.3357 1.9752
C 2.3324 -3.5446 0.6964
S 2.2419 -2.6154 3.2758
N 1.0731 -1.4228 0.1398
O -1.9147 -2.7987 2.2500
H -0.6198 1.5713 2.9006
N -1.8686 -0.4261 1.6940
C 0.3682 -1.9328 1.3178
H -2.1601 1.8197 -4.1949
C -1.3579 0.7424 1.0602
C -1.1322 2.2534 -2.3868
H 0.3556 -3.4317 -0.2697
H -1.2252 3.8775 -4.4884
H 0.5368 4.1317 -4.4277
H 2.9055 -3.6426 -0.2292
H 0.4073 -1.1639 -0.5820
H 1.2637 -0.5118 2.6206
C 3.1516 -2.7871 1.7275
O -0.1978 3.1193 -2.8583
C -1.5004 0.9163 -0.3108
C 0.9171 -1.5436 2.6744
C -0.2355 2.8593 1.2213
H 0.1354 -1.6199 3.4301

Rotational constants (GHz): 0.452, 0.153, 0.148

C=C(OC)c1cn[nH]n1, C5H7N3O

16
C=C(OC)c1cn[nH]n1
H 0.3279 -0.4879 2.3265
C 0.9691 0.2664 -0.1557
H -2.5601 -1.5770 0.1410
C -2.5608 -0.5483 -0.2221
H 3.9315 0.9383 0.0061
C -0.3215 -0.1673 0.3811
N 2.9808 0.7772 -0.2719
C 1.2889 0.6468 -1.4679
H -2.9568 0.1081 0.5541
H 0.6634 0.6983 -2.3386
C -0.5142 -0.5226 1.6555
N 2.5806 0.9689 -1.5171
H -1.4711 -0.8378 2.0354
N 2.0729 0.3585 0.5903
O -1.2586 -0.1485 -0.6021
H -3.1721 -0.4731 -1.1145

Rotational constants (GHz): 4.467, 1.077, 0.873